**Pair of linked rings of single atoms of Be and O, Be12O12, computed**

Start (Å):
Be (3.51, -0.10, -0.07); Be (2.90, 1.64, 0.01); Be (1.76, 2.82, -0.04); Be (0.05, 3.21, -0.05); Be (-1.62, 3.07, -0.01); Be (-2.92, 1.70, 0.06); Be (-3.25, -0.07, 0.13); Be (-2.80, -1.72, -0.08); Be (-1.62, -3.01, 0.08); Be (0.01, -3.30, -0.00); Be (1.71, -2.82, -0.09); Be (2.88, -1.68, -0.04); O (6.93, -0.02, 0.02); O (6.28, 0.02, 1.64); O (5.04, -0.16, 2.91); O (3.51, 0.06, 3.37); O (1.73, 0.05, 3.00); O (0.57, -0.00, 1.53); O (0.18, 0.01, -0.09); O (0.66, 0.01, -1.61); O (1.69, -0.07, -2.89); O (3.47, 0.11, -3.19); O (5.16, -0.01, -2.89); O (6.36, 0.03, -1.73)

Relaxed: Be12O8 and 2 O2 (oxygen)
Energy released: 6053 kJ/mol, ±2%

Relaxed positions (Å):
Be (5.42, 0.67, -1.43); Be (3.56, 1.47, -1.14); Be (1.58, 2.14, -0.73); Be (-0.41, 2.67, -0.20); Be (-2.41, 2.83, 0.45); Be (-4.71, 1.79, 1.44); Be (-5.42, -0.64, 1.98); Be (-4.47, -2.47, 1.78); Be (-2.75, -3.55, 1.21); Be (-0.78, -3.54, 0.46); Be (1.03, -2.78, -0.25); Be (3.08, -1.05, -1.04); O (8.37, -0.00, 0.59); O (7.93, -0.86, -0.14); O (5.54, -1.39, 1.63); O (4.37, -1.48, 1.91); O (2.15, -2.07, -0.72); O (-5.58, 0.76, 1.91); O (-3.71, 2.69, 0.95); O (4.08, -0.08, -1.39); O (4.96, 2.19, -1.47); O (5.92, 1.59, -0.37); O (6.70, 0.11, -2.69); O (7.73, 0.73, -2.79)

Heated to 2200 K, 1.5 ps at each temperature: Be12O6 and 3 O2 (oxygen)

---

**Star of single atoms of C, H, N and O, C6H5N5O5**

Start (Å):
C (0.06, 4.42, 0.01); N (-0.35, 3.22, 0.05); O (-0.69, 2.02, -0.12); H (-1.17, 0.87, 0.01); C (-1.69, -0.42, 0.03); N (-1.90, -1.65, 0.08); O (-2.29, -2.92, -0.04); H (-1.22, -2.53, 0.15); C (-0.19, -1.83, 0.03); N (0.95, -0.98, -0.06); O (1.94, -0.30, 0.05); H (2.97, 0.43, 0.07); C (4.07, 1.30, 0.03); N (1.89, 1.37, -0.06); O (0.68, 1.36, 0.09); H (-1.92, 1.36, 0.03); C (-3.32, 1.38, -0.03); N (-2.96, 0.43, 0.01); O (1.27, -2.52, 0.03); H (2.23, -3.32, -0.03); C (2.07, -1.62, 0.04)

Relaxed: C2H2N2O, C2HNO2 and 2 CHNO
Energy released: 4613 kJ/mol, ±2%

Relaxed positions (Å):
C (-6.41, 3.34, -0.75); N (-5.44, 3.98, -0.59); O (-4.43, 4.82, -0.41); H (0.94, 2.23, 0.21); C (-0.01, 1.72, 0.09); N (-0.02, 0.45, 0.06); O (-1.27, -0.08, -0.10); H (-1.10, -1.03, -0.10); C (0.21, -2.71, -0.01); N (1.26, -3.22, 0.09); O (2.59, -3.50, 0.22); H (3.77, -1.40, 0.38); C (3.63, -0.35, 0.39); N (3.38, 0.78, 0.39); O (3.14, 1.96, 0.40); H (-3.64, 4.24, -0.32); C (-2.11, 3.14, -0.14); N (-1.15, 2.49, -0.03); O (1.92, -5.54, 0.16); H (2.21, -6.46, 0.19); C (2.96, -4.79, 0.25)

---

**Star of single atoms of O, O21**

Start (Å):
O 0.08 4.72 -0.02
O -0.40 3.36 0.01
O -0.85 2.19 -0.06
O -1.29 0.80 -0.06
O -1.72 -0.49 -0.02
O -2.07 -1.78 -0.01
O -2.66 -3.05 0.06
O -1.26 -2.75 0.08
O -0.12 -1.93 0.01
O 1.07 -1.11 0.10
O 2.14 -0.31 0.03
O 3.10 0.42 0.00
O 4.35 1.29 -0.08
O 1.98 1.54 0.01
O 0.64 1.56 -0.08
O -2.08 1.44 -0.00
O -3.42 1.45 -0.02
O -3.25 0.42 -0.00
O 1.19 -2.69 0.01
O 2.32 -3.54 0.02
O 2.17 -1.69 -0.07

Relaxed: 3 O3 and 6 O2 (oxygen)
Energy released: 1674 kcal/mol, ±2%

Relaxed positions (Å):
O (-0.00, 6.62, 0.65); O (0.95, 5.92, 0.38); O (-1.39, 3.72, -0.23); O (-0.20, 0.58, 0.22); O (-1.38, 0.45, -0.03); O (-2.35, -2.42, 0.06); O (-3.37, -3.30, 0.56); O (-2.09, -3.83, 0.17); O (0.42, -2.44, -0.95); O (1.28, -2.14, -0.07); O (2.98, 0.25, 1.12); O (4.01, 0.16, 0.37); O (3.80, 0.01, -0.87); O (2.71, 2.93, -0.59); O (1.52, 3.00, -0.80); O (-2.53, 3.42, 0.00); O (-4.50, 0.88, 0.18); O (-4.50, -0.33, 0.21); O (0.71, -5.23, 0.27); O (1.42, -5.84, -0.49); O (2.46, -2.57, -0.24)

Heated to 2200 K, 1.5 ps at each temperature: 2 O3, 7 O2 (oxygen) and O

---

**Stick-man of single atoms of Cl and Na, Na9Cl9**

Start (Å):
Na 1.41 2.52 -0.01
Cl -1.41 2.54 0.08
Cl -2.88 0.05 0.08
Cl -1.41 -2.47 -0.09
Na 1.43 -2.59 -0.08
Na -0.06 -5.85 -0.05
Cl 0.01 -8.72 -0.03
Cl -0.06 -11.76 -0.01
Na -6.79 -1.55 0.07
Na -4.27 -3.17 -0.12
Cl 4.01 -4.06 0.01
Cl 6.76 -2.62 0.09
Cl -4.87 -19.56 0.08
Na -3.60 -17.21 0.04
Na -2.08 -15.09 0.05
Cl 2.14 -14.98 0.12
Na 3.39 -17.25 0.05
Na 4.89 -19.53 0.01

Relaxed: Na9Cl9
Energy released: 27.4 eV, ±2%

Relaxed positions (Å):
Na 0.62 -3.29 0.51
Cl -1.71 -3.77 1.59
Cl -2.10 -6.53 -1.19
Cl 1.11 -8.19 -2.58
Na 0.48 -5.72 -2.04
Na -1.34 -8.86 -2.20
Cl -1.66 -11.23 -1.23
Cl 2.61 -10.80 0.61
Na -2.40 -3.92 -0.92
Na -1.00 -6.30 1.32
Cl 1.52 -5.76 0.48
Cl -0.16 -3.15 -1.98
Cl -0.45 -12.70 2.19
Na -2.03 -10.84 1.30
Na 1.76 -8.40 -0.03
Cl -0.43 -8.81 1.92
Na 1.18 -10.77 2.75
Na 0.58 -12.24 -0.23